## Calculated molecules in contact (isolated molecules, best geometry found, against the relaxed molecules far apart, ±0.1 kcal/mol)

{"pair": "CS(N)(=O)=O with dimethyl sulfide, CSC", "energy_gained_on_contact_kcal_per_mol": 7.8}
{"pair": "O=C(Cl)CCO with ethanol, CCO", "energy_gained_on_contact_kcal_per_mol": 7.1}
{"pair": "NC(=O)CF with OC=O", "energy_gained_on_contact_kcal_per_mol": 9.2}
{"pair": "[SiH3]C1C=CC=C1 with formaldehyde, C=O", "energy_gained_on_contact_kcal_per_mol": 4.0}

19
CS(N)(=O)=O and CSC, energy gained on contact 7.8 kcal/mol
C 1.247 -1.804 -2.143
S 0.552 -0.236 -1.744
N 1.609 0.378 -0.661
O 0.591 0.564 -2.927
O -0.682 -0.478 -1.059
H 2.231 -1.648 -2.574
H 0.580 -2.264 -2.868
H 1.307 -2.401 -1.239
H 2.106 1.170 -1.041
H 1.171 0.575 0.240
C -0.911 -0.535 2.328
S -0.147 1.090 2.191
C -1.438 1.912 1.242
H -1.833 -0.469 2.901
H -0.212 -1.182 2.852
H -1.110 -0.935 1.336
H -1.100 2.925 1.040
H -1.603 1.385 0.305
H -2.359 1.954 1.820

20
O=C(Cl)CCO and CCO, energy gained on contact 7.1 kcal/mol
O -1.265 -0.983 -0.964
C -2.150 -0.821 -0.193
Cl -3.314 -2.144 0.126
C -2.479 0.423 0.579
C -1.339 1.420 0.556
O -0.283 0.912 1.340
H -3.391 0.836 0.140
H -2.716 0.140 1.603
H -1.695 2.369 0.966
H -1.016 1.596 -0.472
H 0.542 1.025 0.848
C 2.102 -1.387 -0.166
C 1.984 -0.165 -1.049
O 1.980 1.050 -0.287
H 2.059 -2.293 -0.769
H 1.286 -1.411 0.554
H 3.049 -1.387 0.377
H 1.036 -0.172 -1.578
H 2.789 -0.129 -1.785
H 2.820 1.119 0.172

14
NC(=O)CF and OC=O, energy gained on contact 9.2 kcal/mol
N 1.281 0.217 0.187
C 0.163 0.494 0.868
O -0.943 0.655 0.367
C 0.307 0.613 2.366
F 1.612 0.392 2.769
H 2.148 0.091 0.675
H 1.236 0.122 -0.813
H 0.010 1.614 2.670
H -0.338 -0.123 2.840
O -0.640 0.022 -2.225
C -1.157 -1.128 -2.664
O -1.904 -1.837 -2.050
H -0.973 0.211 -1.314
H -0.800 -1.342 -3.676